# Calculated vibrations (isolated molecules, harmonic)

## CC(=O)CCSSCCCl, C6H11ClOS2

Vibrational wavenumbers, cm⁻¹: 41, 48, 68, 89, 99, 112, 138, 159, 240, 245, 269, 330, 338, 437, 464, 523, 592, 660, 718, 760, 763, 774, 852, 925, 981, 988, 1035, 1070, 1074, 1144, 1177, 1215, 1218, 1238, 1300, 1310, 1329, 1377, 1402, 1452, 1464, 1472, 1473, 1487, 1497, 1772, 3026, 3043, 3064, 3065, 3090, 3098, 3115, 3126, 3127, 3165, 3166
Zero-point energy: 103.2 kcal/mol
Entropy at 298.15 K (vibrations below 60 cm^-1 counted as 60): 481.9 J/(mol K)
Rotational constants (GHz): 1.205, 0.453, 0.396

## CC(=O)c1ccc2c(c1)C[C@H]2F, C10H9FO

Vibrational wavenumbers, cm⁻¹: 48, 69, 153, 164, 182, 207, 295, 326, 389, 434, 448, 506, 519, 590, 611, 627, 713, 743, 810, 837, 851, 930, 935, 974, 982, 1017, 1047, 1060, 1084, 1122, 1156, 1168, 1211, 1225, 1246, 1279, 1304, 1354, 1376, 1392, 1457, 1473, 1479, 1489, 1507, 1641, 1652, 1744, 3048, 3076, 3092, 3120, 3136, 3167, 3196, 3210, 3211
Zero-point energy: 103.0 kcal/mol
Entropy at 298.15 K (vibrations below 60 cm^-1 counted as 60): 419.7 J/(mol K)
Rotational constants (GHz): 2.633, 0.506, 0.436

## FC(F)(F)c1nc(Br)cn1C(F)(F)F, C5HBrF6N2

Vibrational wavenumbers, cm⁻¹: 39, 67, 87, 118, 122, 134, 226, 255, 262, 336, 352, 378, 444, 486, 518, 554, 598, 610, 655, 659, 738, 759, 776, 791, 965, 1030, 1140, 1191, 1202, 1222, 1254, 1265, 1279, 1317, 1398, 1456, 1537, 1579, 3308
Zero-point energy: 44.5 kcal/mol
Entropy at 298.15 K (vibrations below 60 cm^-1 counted as 60): 467.6 J/(mol K)
Rotational constants (GHz): 0.783, 0.312, 0.242